# Computed reaction enthalpies from bond strengths (isolated molecules, 298.15 K, bond dissociation enthalpies in kcal/mol, from a machine-learned potential, ±0.5 kcal/mol)

CC(C)(C)C(CC(N)=O)=NO + Cl → CC(C)(C)C(CCl)=NO + NC=O; broken C-C in CC(C)(C)C(CC(N)=O)=NO 77.9, Cl-H in Cl 103.0; formed C-Cl in CC(C)(C)C(CCl)=NO 70.2, C-H in NC=O 93.8; ΔH 180.9 - 164.0 = 16.9 kcal/mol